Vibrations of NCc1cc(Br)on1, C4H5BrN2O (calculated, isolated molecules, harmonic)

Vibrational wavenumbers, cm⁻¹: 61, 109, 172, 234, 281, 336, 380, 461, 635, 653, 724, 815, 859, 917, 971, 987, 1004, 1078, 1103, 1184, 1241, 1310, 1410, 1474, 1497, 1510, 1610, 1664, 3028, 3082, 3297, 3510, 3598
Zero-point energy: 246.4 kJ/mol
Entropy at 298.15 K (vibrations below 60 cm^-1 counted as 60): 375.7 J/(mol K)
Rotational constants (GHz): 4.611, 0.611, 0.552